# Computed electron affinities of radicals (isolated molecules, 298.15 K, machine-learned potential, ±0.02 eV)

radical	anion	electron affinity (eV)
CCC=NC[NH]	CCC=NC[NH-]	0.952
NC(=O)[CH]NCC1CC1	NC(=O)[CH-]NCC1CC1	1.113
CC(C)(C)C1NC1C[NH]	CC(C)(C)C1NC1C[NH-]	1.196
CC(C)(C)C1[N]C1CN	CC(C)(C)C1[N-]C1CN	1.245
C1[N]CC2OCOC2O1	C1[N-]CC2OCOC2O1	1.468
NC(=O)C[N]CC1CC1	NC(=O)C[N-]CC1CC1	1.471
C=CCCC(C)C[O]	C=CCCC(C)C[O-]	1.955
[O]c1nc(Br)c[nH]1	[O-]c1nc(Br)c[nH]1	2.396
OC1=NC(Br)=C[N]1	Oc1nc(Br)c[n-]1	2.646
[NH]C(=O)CNCC1CC1	[NH-]C(=O)CNCC1CC1	3.124